**Conformers (computed, gas phase, atoms numbered as in the SMILES, hydrogens last, ±0.4 kJ/mol)**

CN(C)c1ccccc1/C=C\[C@@H]1CN[C@@H](N(C)CNC(N)=O)NC1:

conformer: shape, energy above the lowest (kJ/mol)
1: C1-N2-C4-C5 113°; C8-C9-C10-C11 -47°; C10-C11-C12-C13 -125°; N14-C15-N16-C17 -173°; C15-N16-C18-N19 -146°; C11 on C12 equatorial; N16 on C15 equatorial, 0.0
2: C1-N2-C4-C5 -18°; C8-C9-C10-C11 -43°; C10-C11-C12-C13 -58°; N14-C15-N16-C17 -173°; C15-N16-C18-N19 -147°; C11 on C12 equatorial; N16 on C15 equatorial, 8.0
3: C1-N2-C4-C5 -116°; C8-C9-C10-C11 -120°; C10-C11-C12-C13 -116°; N14-C15-N16-C17 59°; C15-N16-C18-N19 -64°; hydrogen bond N21-H···N16 2.22 Å, 24.1
4: C1-N2-C4-C5 -17°; C8-C9-C10-C11 -46°; C10-C11-C12-C13 -128°; N14-C15-N16-C17 73°; C15-N16-C18-N19 70°, 24.7
5: C1-N2-C4-C5 112°; C8-C9-C10-C11 -46°; C10-C11-C12-C13 -129°; N14-C15-N16-C17 -65°; C15-N16-C18-N19 93°, 27.4

CN(C)c1ccccc1NC(=O)c1cn[nH]c1:

1: C1-N2-C4-C5 -30°; C8-C9-N10-C11 -10°; C9-N10-C11-O12 -1°; N10-C11-C13-C14 -1°, 0.0
2: C1-N2-C4-C5 32°; C8-C9-N10-C11 4°; C9-N10-C11-O12 2°; N10-C11-C13-C14 173°, 5.7
3: C1-N2-C4-C5 55°; C8-C9-N10-C11 1°; C9-N10-C11-O12 1°; N10-C11-C13-C14 -179°, 7.1
4: C1-N2-C4-C5 -108°; C8-C9-N10-C11 39°; C9-N10-C11-O12 -166°; N10-C11-C13-C14 23°, 18.6